**Computed conformers of C#CN1CC[C@H]2C[C@@H](CCOCN)[C@H](N)[C@@]21CCO (isolated molecules, atoms numbered as in the SMILES, hydrogens last, ±0.004 eV)**

conformer: shape | relative energy (eV)
1: C7-C8-C9-C10 -157°; C8-C9-C10-O11 -56°; C9-C10-O11-C12 180°; C10-O11-C12-N13 74°; O11-C12-N13-H35 55° | 0.000
2: C7-C8-C9-C10 -61°; C8-C9-C10-O11 -61°; C9-C10-O11-C12 179°; C10-O11-C12-N13 180°; O11-C12-N13-H35 60° | 0.004
3: C7-C8-C9-C10 57°; C8-C9-C10-O11 68°; C9-C10-O11-C12 170°; C10-O11-C12-N13 69°; O11-C12-N13-H35 57° | 0.057
4: C7-C8-C9-C10 -171°; C8-C9-C10-O11 -179°; C9-C10-O11-C12 178°; C10-O11-C12-N13 179°; O11-C12-N13-H35 59° | 0.128
5: C7-C8-C9-C10 -61°; C8-C9-C10-O11 -61°; C9-C10-O11-C12 180°; C10-O11-C12-N13 -179°; O11-C12-N13-H35 59° | 0.136